## Conformers, computed (gas phase, atoms numbered as in the SMILES, hydrogens last, machine-learned potential, ±0.1 kcal/mol)

### C[C@@H]1C[C@H]1[C@@H](O)c1c[nH]c(/C=C/c2ccccc2)c1C(N)=O

conformer	shape	energy above the lowest (kcal/mol)
1	C3-C4-C5-O6 32°; C4-C5-O6-H31 -174°; C4-C5-C7-C8 -7°; N9-C10-C11-C12 24°; C11-C12-C13-C14 -165°; hydrogen bond O6-H···O22 1.88 Å	0.00
2	C3-C4-C5-O6 150°; C4-C5-O6-H31 74°; C4-C5-C7-C8 -8°; N9-C10-C11-C12 1°; C11-C12-C13-C14 -178°; hydrogen bond N21-H···O6 1.91 Å	0.13
3	C3-C4-C5-O6 149°; C4-C5-O6-H31 178°; C4-C5-C7-C8 117°; N9-C10-C11-C12 -2°; C11-C12-C13-C14 0°; hydrogen bond N21-H···O6 1.92 Å	0.49

### C[C@@H]1C[C@@H]1N(C)c1nncs1

conformer	shape	energy above the lowest (kcal/mol)
1	C3-C4-N5-C6 63°; C4-N5-C7-N8 -161°	0.00
2	C3-C4-N5-C6 -145°; C4-N5-C7-N8 158°	0.05
3	C3-C4-N5-C6 66°; C4-N5-C7-N8 13°	1.26
4	C3-C4-N5-C6 -144°; C4-N5-C7-N8 -12°	2.21

### C[C@@H]1C[C@H]1N(C)c1nncs1

conformer	shape	energy above the lowest (kcal/mol)
1	C3-C4-N5-C6 -70°; C4-N5-C7-N8 159°	0.00
2	C3-C4-N5-C6 139°; C4-N5-C7-N8 -159°	0.40
3	C3-C4-N5-C6 -70°; C4-N5-C7-N8 -13°	1.68
4	C3-C4-N5-C6 138°; C4-N5-C7-N8 12°	2.60

### C[C@@H]1C[C@@H]1NNC(F)(F)F

conformer	shape	energy above the lowest (kcal/mol)
1	C3-C4-N5-N6 -158°; C4-N5-N6-C7 153°; N5-N6-C7-F8 -66°	0.00
2	C3-C4-N5-N6 -151°; C4-N5-N6-C7 -47°; N5-N6-C7-F8 -52°	0.27
3	C3-C4-N5-N6 79°; C4-N5-N6-C7 -146°; N5-N6-C7-F8 -55°	0.48
4	C3-C4-N5-N6 -146°; C4-N5-N6-C7 -153°; N5-N6-C7-F8 -54°	1.36
5	C3-C4-N5-N6 76°; C4-N5-N6-C7 156°; N5-N6-C7-F8 -66°	2.29

### C[C@@H]1C[C@@H]1OC(=O)c1c(/C=C/c2ccccc2)ccc2c1CN2

conformer	shape	energy above the lowest (kcal/mol)
1	C3-C4-O5-C6 -154°; C4-O5-C6-O7 -2°; O5-C6-C8-C9 -178°; C8-C9-C10-C11 149°; C10-C11-C12-C13 -176°	0.00
2	C3-C4-O5-C6 -156°; C4-O5-C6-O7 -3°; O5-C6-C8-C9 180°; C8-C9-C10-C11 -150°; C10-C11-C12-C13 168°	0.07
3	C3-C4-O5-C6 86°; C4-O5-C6-O7 1°; O5-C6-C8-C9 176°; C8-C9-C10-C11 -149°; C10-C11-C12-C13 -6°	0.55
4	C3-C4-O5-C6 93°; C4-O5-C6-O7 3°; O5-C6-C8-C9 -6°; C8-C9-C10-C11 141°; C10-C11-C12-C13 161°	0.55
5	C3-C4-O5-C6 -157°; C4-O5-C6-O7 -2°; O5-C6-C8-C9 -17°; C8-C9-C10-C11 147°; C10-C11-C12-C13 -13°	0.97

### C[C@@H]1C[C@H]1OC(=O)c1c(/C=C/c2ccccc2)ccc2c1CN2

conformer	shape	energy above the lowest (kcal/mol)
1	C3-C4-O5-C6 157°; C4-O5-C6-O7 2°; O5-C6-C8-C9 -178°; C8-C9-C10-C11 148°; C10-C11-C12-C13 -178°	0.00
2	C3-C4-O5-C6 156°; C4-O5-C6-O7 1°; O5-C6-C8-C9 175°; C8-C9-C10-C11 151°; C10-C11-C12-C13 14°	0.07
3	C3-C4-O5-C6 159°; C4-O5-C6-O7 1°; O5-C6-C8-C9 -176°; C8-C9-C10-C11 148°; C10-C11-C12-C13 -3°	0.10
4	C3-C4-O5-C6 -93°; C4-O5-C6-O7 -3°; O5-C6-C8-C9 173°; C8-C9-C10-C11 -150°; C10-C11-C12-C13 169°	0.42